Computed reaction enthalpies from bond strengths (isolated molecules, 298.15 K, bond dissociation enthalpies in kcal/mol, machine-learned potential, ±0.5 kcal/mol):

O=C(CBr)OCBr + water, O -> OOCBr + O=CCBr
Broken: O-C in O=C(CBr)OCBr 93.7, O-H in water, O 118.6
Formed: O-O in OOCBr 43.9, C-H in O=CCBr 88.7
ΔH = 212.3 - 132.6 = 79.7 kcal/mol